Calculated positions (Å), molecules relaxed and distorted. Atoms in the order of the SMILES, hydrogens last

CP(C)[C@H]1C(=O)NC(=O)[C@@H]1Br

Relaxed:
atom x y z
C1 -0.085 -0.927 -1.673
P2 0.461 0.782 -1.270
C3 -1.076 1.699 -1.651
C4 0.372 0.744 0.604
C5 -0.832 -0.012 1.117
O6 -1.992 0.314 1.075
N7 -0.374 -1.227 1.608
C8 1.001 -1.368 1.601
O9 1.613 -2.364 1.878
C10 1.562 -0.019 1.172
Br11 2.283 0.827 2.771
H12 0.642 -1.655 -1.312
H13 -0.122 -1.015 -2.759
H14 -1.070 -1.163 -1.269
H15 -0.952 2.745 -1.372
H16 -1.944 1.290 -1.137
H17 -1.230 1.656 -2.729
H18 0.334 1.782 0.928
H19 -0.994 -1.953 1.927
H20 2.403 -0.136 0.495

13.3 kcal/mol higher:
atom x y z
C1 -0.085 -0.927 -1.673
P2 0.461 0.782 -1.270
C3 -1.076 1.699 -1.651
C4 0.372 0.744 0.604
C5 -0.832 -0.012 1.117
O6 -1.992 0.314 1.075
N7 -0.374 -1.227 1.608
C8 1.001 -1.368 1.601
O9 1.613 -2.364 1.878
C10 1.663 -0.033 1.091
Br11 2.283 0.827 2.771
H12 0.642 -1.655 -1.312
H13 -0.122 -1.015 -2.759
H14 -1.070 -1.163 -1.269
H15 -0.952 2.745 -1.372
H16 -1.944 1.290 -1.137
H17 -1.230 1.656 -2.729
H18 0.334 1.782 0.928
H19 -0.994 -1.953 1.927
H20 2.403 -0.136 0.495

CCCOC(=O)/C=C/B(O)O

8.6 kcal/mol higher:
atom x y z
C1 3.456 -0.266 0.596
C2 2.637 -1.359 1.158
C3 1.453 -1.694 0.433
O4 0.562 -0.549 0.439
C5 -0.581 -0.687 -0.291
O6 -0.885 -1.663 -0.918
C7 -1.378 0.604 -0.193
C8 -2.559 0.694 -0.839
B9 -3.401 1.984 -0.848
O10 -4.269 2.291 -1.901
O11 -3.372 2.943 0.163
H12 4.393 -0.070 1.138
H13 2.864 0.652 0.528
H14 3.826 -0.493 -0.430
H15 3.242 -2.259 1.237
H16 2.397 -1.098 2.193
H17 1.670 -1.989 -0.638
H18 0.885 -2.535 0.833
H19 -0.972 1.399 0.356
H20 -2.856 -0.197 -1.406
H21 -4.285 1.618 -2.544
H22 -2.773 2.665 0.867

Relaxed:
atom x y z
C1 3.476 -0.247 0.576
C2 2.660 -1.373 1.194
C3 1.418 -1.702 0.402
O4 0.568 -0.540 0.419
C5 -0.570 -0.663 -0.280
O6 -0.888 -1.657 -0.885
C7 -1.373 0.584 -0.204
C8 -2.544 0.693 -0.845
B9 -3.422 1.996 -0.849
O10 -4.279 2.273 -1.866
O11 -3.374 2.921 0.147
H12 4.372 -0.048 1.162
H13 2.894 0.671 0.526
H14 3.786 -0.505 -0.437
H15 3.258 -2.284 1.252
H16 2.370 -1.117 2.215
H17 1.652 -1.944 -0.635
H18 0.868 -2.539 0.828
H19 -0.945 1.391 0.378
H20 -2.845 -0.182 -1.414
H21 -4.273 1.610 -2.555
H22 -2.807 2.662 0.871

CP(C)[C@H]1[C@H]2[C@@H](N)[C@H]21

36.8 kcal/mol higher:
atom x y z
C1 2.041 -1.095 0.761
P2 0.886 -0.554 -0.558
C3 0.517 -2.234 -0.906
C4 -0.530 -0.100 0.518
C5 -0.769 1.261 1.099
C6 -1.171 2.040 -0.124
N7 -0.348 2.411 -1.244
C8 -1.732 0.682 0.075
H9 1.568 -1.802 1.446
H10 2.915 -1.568 0.315
H11 2.375 -0.225 1.325
H12 -0.064 -2.803 -0.271
H13 1.054 -2.720 -1.647
H14 -0.569 -2.046 -1.795
H15 -0.782 -0.907 1.208
H16 -1.008 1.472 2.128
H17 -1.879 2.831 0.101
H18 0.199 3.228 -1.006
H19 0.303 1.673 -1.479
H20 -2.757 0.410 0.254

Relaxed:
atom x y z
C1 2.041 -1.095 0.761
P2 0.886 -0.554 -0.558
C3 0.267 -2.190 -1.112
C4 -0.530 -0.100 0.518
C5 -0.769 1.261 1.099
C6 -1.171 2.040 -0.124
N7 -0.348 2.411 -1.244
C8 -1.732 0.682 0.075
H9 1.568 -1.802 1.446
H10 2.915 -1.568 0.315
H11 2.375 -0.225 1.325
H12 -0.064 -2.803 -0.271
H13 1.054 -2.720 -1.647
H14 -0.569 -2.046 -1.795
H15 -0.782 -0.907 1.208
H16 -1.008 1.472 2.128
H17 -1.879 2.831 0.101
H18 0.199 3.228 -1.006
H19 0.303 1.673 -1.479
H20 -2.757 0.410 0.254

C=C/C=C/C=C\C=C/[S@](C)=O

Relaxed:
atom x y z
C1 3.111 -0.727 4.336
C2 2.406 -0.944 3.218
C3 1.908 0.117 2.368
C4 1.195 -0.101 1.243
C5 0.707 0.974 0.412
C6 -0.012 0.852 -0.728
C7 -0.394 -0.405 -1.335
C8 -1.192 -0.541 -2.408
S9 -1.893 0.816 -3.308
C10 -3.590 0.492 -2.808
O11 -1.803 0.456 -4.743
H12 3.347 0.278 4.660
H13 3.465 -1.545 4.945
H14 2.181 -1.960 2.914
H15 2.129 1.137 2.666
H16 0.981 -1.124 0.959
H17 0.940 1.976 0.753
H18 -0.321 1.757 -1.234
H19 -0.006 -1.315 -0.895
H20 -1.418 -1.507 -2.845
H21 -3.852 -0.521 -3.106
H22 -3.678 0.623 -1.731
H23 -4.216 1.211 -3.333

46.2 kcal/mol higher:
atom x y z
C1 3.153 -0.752 4.372
C2 2.348 -0.893 3.220
C3 1.961 0.086 2.399
C4 1.193 -0.049 1.299
C5 0.748 1.070 0.500
C6 0.000 0.863 -0.760
C7 -0.426 -0.390 -1.328
C8 -1.179 -0.464 -2.437
S9 -1.836 0.822 -3.298
C10 -3.600 0.502 -2.870
O11 -1.808 0.379 -4.727
H12 3.368 0.320 4.590
H13 3.446 -1.545 5.001
H14 2.228 -1.966 2.911
H15 2.153 1.062 2.689
H16 1.023 -1.217 0.893
H17 0.901 1.982 0.796
H18 -0.373 1.759 -1.254
H19 0.000 -1.327 -0.994
H20 -1.423 -1.534 -2.825
H21 -3.858 -0.553 -3.105
H22 -3.691 0.626 -1.735
H23 -4.255 1.190 -3.319

COC(CC(F)(F)F)(OC)[N+](=O)[O-]

Relaxed:
atom x y z
C1 -0.923 1.978 -1.316
O2 0.134 1.013 -1.198
C3 0.218 0.315 -0.036
C4 1.136 -0.878 -0.261
C5 0.516 -1.986 -1.082
F6 -0.459 -2.624 -0.419
F7 0.005 -1.572 -2.236
F8 1.454 -2.900 -1.363
O9 -1.020 0.055 0.466
C10 -1.083 -0.567 1.748
N11 0.968 1.268 1.003
O12 2.159 1.086 1.188
O13 0.300 2.157 1.497
H14 -0.736 2.473 -2.262
H15 -1.887 1.481 -1.335
H16 -0.888 2.698 -0.501
H17 1.456 -1.311 0.684
H18 2.022 -0.529 -0.782
H19 -0.598 0.053 2.501
H20 -0.641 -1.561 1.727
H21 -2.138 -0.649 1.979

49.6 kcal/mol higher:
atom x y z
C1 -0.921 1.970 -1.272
O2 0.174 1.001 -1.108
C3 0.220 0.401 0.027
C4 1.102 -0.856 -0.336
C5 0.612 -1.988 -1.130
F6 -0.540 -2.573 -0.450
F7 0.009 -1.543 -2.224
F8 1.410 -2.885 -1.454
O9 -0.933 0.080 0.538
C10 -1.021 -0.555 1.738
N11 0.965 1.257 1.067
O12 2.118 1.109 1.188
O13 0.326 2.152 1.558
H14 -0.628 2.347 -2.356
H15 -1.939 1.418 -1.437
H16 -0.858 2.760 -0.430
H17 1.530 -1.268 0.669
H18 2.024 -0.331 -0.759
H19 -0.457 0.034 2.487
H20 -0.612 -1.574 1.704
H21 -2.191 -0.626 2.048

NC(=O)CO[SiH2]Oc1ccccc1

Relaxed:
atom x y z
N1 2.036 -0.030 -0.338
C2 2.162 -0.040 -1.679
O3 2.969 0.625 -2.301
C4 1.234 -0.978 -2.433
O5 0.300 -1.655 -1.609
Si6 -1.305 -1.370 -1.634
O7 -1.679 0.020 -0.842
C8 -1.270 0.364 0.419
C9 -0.999 -0.590 1.394
C10 -0.563 -0.181 2.652
C11 -0.402 1.169 2.937
C12 -0.688 2.114 1.957
C13 -1.121 1.719 0.698
H14 1.299 -0.540 0.114
H15 2.581 0.629 0.186
H16 0.740 -0.382 -3.204
H17 1.859 -1.718 -2.931
H18 -1.788 -1.140 -3.000
H19 -1.914 -2.535 -0.984
H20 -1.131 -1.642 1.182
H21 -0.352 -0.925 3.407
H22 -0.063 1.482 3.914
H23 -0.569 3.168 2.171
H24 -1.338 2.439 -0.077

114.4 kcal/mol higher:
atom x y z
N1 2.096 -0.004 -0.442
C2 2.211 -0.023 -1.615
O3 3.003 0.547 -2.402
C4 1.336 -0.955 -2.572
O5 0.293 -1.687 -1.595
Si6 -1.266 -1.257 -1.543
O7 -1.677 0.044 -0.807
C8 -1.298 0.296 0.386
C9 -0.961 -0.494 1.336
C10 -0.528 -0.274 2.620
C11 -0.350 1.139 2.845
C12 -0.739 1.972 1.901
C13 -1.145 1.725 0.660
H14 1.353 -0.532 0.127
H15 2.652 0.711 0.167
H16 0.756 -0.356 -3.294
H17 1.854 -1.733 -2.991
H18 -1.804 -1.134 -3.070
H19 -1.844 -2.495 -1.005
H20 -1.025 -1.647 1.319
H21 -0.304 -0.814 3.499
H22 0.099 1.482 3.859
H23 -0.607 3.236 2.136
H24 -1.423 2.357 -0.067